**Enthalpies of homolysis of NC(=O)c1cc2cccc(S)c2[nH]1 (calculated, gas phase, 298.15 K, some bonds left out, ±2 kJ/mol)**

bond	radicals formed	enthalpy of homolysis (kJ/mol)
S-H	NC(=O)c1cc2cccc([S])c2[nH]1 + [H] (hydrogen atom)	322.4
N-H	NC(=O)C1=Cc2cccc(S)c2[N]1 + [H] (hydrogen atom)	383.4
C-N	[NH2] (amino radical) + O=[C]c1cc2cccc(S)c2[nH]1	419.3
C-C	N[C]=O + Sc1cccc2c[c][nH]c12	462.5
C-H	NC(=O)c1cc2c[c]cc(S)c2[nH]1 + [H] (hydrogen atom)	473.5
C-H	NC(=O)c1cc2[c]ccc(S)c2[nH]1 + [H] (hydrogen atom)	474.4
C-H	NC(=O)c1cc2cc[c]c(S)c2[nH]1 + [H] (hydrogen atom)	476.7
C-H	NC(=O)c1[c]c2cccc(S)c2[nH]1 + [H] (hydrogen atom)	497.9